**Calculated bond dissociation enthalpy by substituent (isolated molecules, 298.15 K, ±1.9 kJ/mol)**

substituent: molecule, product, bond dissociation enthalpy (kJ/mol)
silyl: C=CCC(N)[SiH3], C=CCC([NH])[SiH3] + [H], 404.7
methyl: C=CCC(C)N, C=CCC(C)[NH] + [H], 422.2
hydroxymethyl: C=CCC(N)CO, C=CCC([NH])CO + [H], 424.3
benzyl: C=CCC(N)Cc1ccccc1, C=CCC([NH])Cc1ccccc1 + [H], 424.9
difluoromethyl: C=CCC(N)C(F)F, C=CCC([NH])C(F)F + [H], 430.4

aminomethyl: CC(=O)CCCCCCN, [CH2]CC(C)=O + [CH2]CCCN, 371.8
methyl: CCCCCCC(C)=O, [CH2]CCC + [CH2]CC(C)=O, 372.2
trifluoromethyl: CC(=O)CCCCCC(F)(F)F, [CH2]CC(C)=O + [CH2]CCC(F)(F)F, 373.3
ethynyl: C#CCCCCCC(C)=O, C#CCC[CH2] + [CH2]CC(C)=O, 374.4
fluoro: CC(=O)CCCCCF, [CH2]CC(C)=O + [CH2]CCF, 374.6